Geometry, computed (gas phase, Å, at the energy minimum):

19
C9H7NS2
H 1.4512 2.4000 -2.4981
H 0.3330 0.2162 -2.3654
C 1.4444 2.7184 -0.3742
C -1.6276 -2.6225 0.9518
C 1.0763 2.1959 0.8603
H 1.9279 3.6830 -0.4349
S -1.3407 -3.4344 -0.5478
C 1.1799 1.9954 -1.5333
C -0.4711 -2.0587 -1.0871
C -0.4575 -1.0922 -0.1217
N -1.1194 -1.4324 1.0435
H -0.0045 -2.0461 -2.0564
C 0.1908 0.2231 -0.2186
C 0.4523 0.9571 0.9399
S -2.5543 -3.4082 2.2110
C 0.5554 0.7584 -1.4566
H 0.1623 0.5456 1.8950
H 1.2759 2.7532 1.7647
H -2.4744 -2.3518 3.0277

Structure: Sc1nc(-c2ccccc2)cs1

22
C10H9NS2
C -1.1795 1.0322 -0.3199
H 0.0793 -0.5997 2.2712
C -1.6813 -0.1530 -0.7614
H 3.3115 -1.8118 -1.2607
H 2.0470 0.3035 -1.4139
C -3.1395 1.7541 -1.0178
S -3.2639 0.0711 -1.3931
H -3.8161 3.9053 -0.9114
H 1.3378 -2.7172 2.4289
C 2.4041 -2.4062 0.5911
C 1.4950 -2.0597 1.5855
H 0.0191 1.7070 1.2839
S -4.4683 2.8351 -1.3790
H 2.9561 -3.3329 0.6583
C 0.7883 -0.8658 1.4975
C 0.9773 -0.0035 0.4177
C 2.6031 -1.5514 -0.4870
H -1.2132 -1.1221 -0.7478
C 0.1687 1.2580 0.3002
H 0.7023 1.9967 -0.3004
N -2.0198 2.1191 -0.4700
C 1.8918 -0.3588 -0.5719

Structure: Sc1nc(Cc2ccccc2)cs1

25
C12H11NS
H -2.3519 -2.4638 2.4529
C 1.4140 -1.9311 1.8044
H -1.6193 3.9248 -1.9842
C -1.3951 1.8749 -2.8144
H -1.6498 2.1877 -3.8151
H 0.5144 3.0000 -2.8806
N 0.0500 0.5699 -0.5606
C -0.3585 -3.0771 2.9648
C 2.0661 1.3676 -1.3463
H 2.7846 1.9422 -1.9050
H 2.4721 -1.7854 1.6289
H 1.7326 -3.4645 3.2642
C 0.7034 1.4387 -1.3992
C -1.2965 -2.3176 2.2715
C -1.3775 2.9048 -1.7289
H -0.6818 -3.8150 3.6851
H -1.6664 2.5829 -0.7402
C 0.9977 -2.8804 2.7287
C -0.8845 -1.3683 1.3468
C 0.8898 -0.1558 0.1265
S 2.5539 0.1809 -0.2136
H -1.6018 -0.7715 0.8029
C 0.4772 -1.1678 1.1057
H -1.6950 0.8752 -2.5399
C -0.0776 2.3488 -2.2542

Structure: c1ccc(-c2nc(C3CC3)cs2)cc1

21
C10H9NS
C 0.3696 0.7144 -1.3656
H 1.3119 -4.2409 0.2162
H 1.1011 0.0047 -1.7298
H -2.1232 2.7312 -2.4644
C 0.9089 -3.3560 0.6824
H -0.7166 2.0903 1.5285
S -0.4518 -1.7299 2.0415
H -0.4312 1.1328 -3.3077
C 1.2231 0.2630 0.9578
C -0.1530 -3.3370 1.5329
C 0.8770 -1.1899 1.0742
C 0.2986 0.9794 0.0021
C -1.4477 2.2437 -1.7761
H 1.1783 0.7370 1.9380
H -0.7493 -4.1625 1.8795
C -0.4964 1.3441 -2.2496
C -0.6539 1.8804 0.4685
H -2.2614 3.2070 -0.0397
H 2.2512 0.3149 0.6029
C -1.5252 2.5105 -0.4155
N 1.4898 -2.1371 0.4240

Structure: c1ccc(Cc2nccs2)cc1

10
C4H2Br2N2
C -1.0192 -0.0319 -0.3197
C 1.2946 -0.4389 -0.1672
H -2.0059 -0.1531 -0.7390
H 0.0184 -1.3773 -1.6416
N 0.3744 1.0251 1.3335
Br -2.2439 1.7721 1.5001
C 0.0770 -0.6943 -0.8085
C -0.7952 0.8231 0.7659
Br 2.8508 -1.3015 -0.7770
N 1.4489 0.3769 0.8535

Structure: Brc1ccc(Br)nn1

13
C7H3N3
C -1.1947 1.3422 1.5816
C -0.8854 -0.0223 -0.4385
H -2.5547 2.5788 2.9088
H -1.9239 0.1167 -0.6969
C -0.3633 0.5575 0.7231
N 1.7458 -0.2897 0.3525
C 2.2586 -1.6110 -1.5249
N 2.9955 -2.2234 -2.1736
H -0.3366 -1.2453 -2.1288
C 1.2915 -0.8609 -0.7679
C -0.0264 -0.7610 -1.2155
C -1.9252 1.9984 2.2804
N 0.9188 0.4201 1.0997

Structure: C#Cc1ccc(C#N)nn1